Conformers, calculated (isolated molecules, atoms numbered as in the SMILES, hydrogens last, ±0.004 eV)

CC(=O)OC/C=C\C(=O)CC1CC1:

conformer	shape	energy above the lowest (eV)
1	C1-C2-O4-C5 -178°; C2-O4-C5-C6 -74°; O4-C5-C6-C7 -177°; C6-C7-C8-O9 3°; C7-C8-C10-C11 173°	0.000
2	C1-C2-O4-C5 178°; C2-O4-C5-C6 75°; O4-C5-C6-C7 174°; C6-C7-C8-O9 0°; C7-C8-C10-C11 173°	0.000
3	C1-C2-O4-C5 -179°; C2-O4-C5-C6 -179°; O4-C5-C6-C7 180°; C6-C7-C8-O9 0°; C7-C8-C10-C11 -176°	0.017
4	C1-C2-O4-C5 -179°; C2-O4-C5-C6 -179°; O4-C5-C6-C7 -179°; C6-C7-C8-O9 0°; C7-C8-C10-C11 -66°	0.033
5	C1-C2-O4-C5 179°; C2-O4-C5-C6 -78°; O4-C5-C6-C7 126°; C6-C7-C8-O9 37°; C7-C8-C10-C11 -177°	0.043

CC(=O)OC/C=C\C(=O)CC=O:

conformer	shape	energy above the lowest (eV)
1	C1-C2-O4-C5 179°; C2-O4-C5-C6 -79°; O4-C5-C6-C7 118°; C6-C7-C8-O9 39°; C7-C8-C10-C11 59°	0.000
2	C1-C2-O4-C5 -177°; C2-O4-C5-C6 -75°; O4-C5-C6-C7 -175°; C6-C7-C8-O9 0°; C7-C8-C10-C11 178°	0.003
3	C1-C2-O4-C5 177°; C2-O4-C5-C6 75°; O4-C5-C6-C7 173°; C6-C7-C8-O9 3°; C7-C8-C10-C11 -119°	0.006
4	C1-C2-O4-C5 -178°; C2-O4-C5-C6 -75°; O4-C5-C6-C7 -170°; C6-C7-C8-O9 -4°; C7-C8-C10-C11 121°	0.006
5	C1-C2-O4-C5 -180°; C2-O4-C5-C6 178°; O4-C5-C6-C7 175°; C6-C7-C8-O9 5°; C7-C8-C10-C11 -75°	0.020

CC(=O)OC/C=C\C(=O)CF:

conformer	shape	energy above the lowest (eV)
1	C1-C2-O4-C5 -179°; C2-O4-C5-C6 -75°; O4-C5-C6-C7 -176°; C6-C7-C8-O9 0°; C7-C8-C10-F11 1°	0.000
2	C1-C2-O4-C5 180°; C2-O4-C5-C6 -180°; O4-C5-C6-C7 180°; C6-C7-C8-O9 0°; C7-C8-C10-F11 1°	0.015
3	C1-C2-O4-C5 179°; C2-O4-C5-C6 -79°; O4-C5-C6-C7 114°; C6-C7-C8-O9 44°; C7-C8-C10-F11 -16°	0.036
4	C1-C2-O4-C5 -177°; C2-O4-C5-C6 -74°; O4-C5-C6-C7 -176°; C6-C7-C8-O9 0°; C7-C8-C10-F11 180°	0.068

CC(=O)OC/C=C\C(=O)CN(C)C:

conformer	shape	energy above the lowest (eV)
1	C1-C2-O4-C5 179°; C2-O4-C5-C6 -79°; O4-C5-C6-C7 143°; C6-C7-C8-O9 28°; C7-C8-C10-N11 39°	0.000
2	C1-C2-O4-C5 179°; C2-O4-C5-C6 75°; O4-C5-C6-C7 179°; C6-C7-C8-O9 -5°; C7-C8-C10-N11 -41°	0.011
3	C1-C2-O4-C5 -179°; C2-O4-C5-C6 -175°; O4-C5-C6-C7 -179°; C6-C7-C8-O9 0°; C7-C8-C10-N11 -178°	0.095
4	C1-C2-O4-C5 178°; C2-O4-C5-C6 -89°; O4-C5-C6-C7 127°; C6-C7-C8-O9 -173°; C7-C8-C10-N11 61°	0.107
5	C1-C2-O4-C5 -179°; C2-O4-C5-C6 -79°; O4-C5-C6-C7 118°; C6-C7-C8-O9 41°; C7-C8-C10-N11 177°	0.109

CC(=O)OC/C=C/C(=O)COC(C)=O:

conformer	shape	energy above the lowest (eV)
1	C1-C2-O4-C5 -179°; C2-O4-C5-C6 -177°; O4-C5-C6-C7 1°; C6-C7-C8-O9 3°; C7-C8-C10-O11 179°	0.000
2	C1-C2-O4-C5 -179°; C2-O4-C5-C6 76°; O4-C5-C6-C7 116°; C6-C7-C8-O9 177°; C7-C8-C10-O11 176°	0.019
3	C1-C2-O4-C5 179°; C2-O4-C5-C6 77°; O4-C5-C6-C7 117°; C6-C7-C8-O9 178°; C7-C8-C10-O11 179°	0.022
4	C1-C2-O4-C5 179°; C2-O4-C5-C6 -180°; O4-C5-C6-C7 0°; C6-C7-C8-O9 179°; C7-C8-C10-O11 179°	0.025
5	C1-C2-O4-C5 -179°; C2-O4-C5-C6 178°; O4-C5-C6-C7 1°; C6-C7-C8-O9 6°; C7-C8-C10-O11 20°	0.039

CC(=O)OC/C=C/C(=O)C[N+](=O)[O-]:

conformer	shape	energy above the lowest (eV)
1	C1-C2-O4-C5 -180°; C2-O4-C5-C6 179°; O4-C5-C6-C7 -1°; C6-C7-C8-O9 -4°; C7-C8-C10-N11 -24°	0.000
2	C1-C2-O4-C5 180°; C2-O4-C5-C6 178°; O4-C5-C6-C7 -3°; C6-C7-C8-O9 -6°; C7-C8-C10-N11 -19°	0.000
3	C1-C2-O4-C5 180°; C2-O4-C5-C6 -177°; O4-C5-C6-C7 0°; C6-C7-C8-O9 -168°; C7-C8-C10-N11 57°	0.024
4	C1-C2-O4-C5 180°; C2-O4-C5-C6 77°; O4-C5-C6-C7 118°; C6-C7-C8-O9 180°; C7-C8-C10-N11 178°	0.036
5	C1-C2-O4-C5 -180°; C2-O4-C5-C6 -179°; O4-C5-C6-C7 1°; C6-C7-C8-O9 180°; C7-C8-C10-N11 -180°	0.039